Reaction enthalpies from bond strengths (computed, isolated molecules, 298.15 K, bond dissociation enthalpies in kJ/mol, ±1.9 kJ/mol):

CCOP(=O)(O)O + O -> CCO + O=P(O)(O)O
Broken: C-O in CCOP(=O)(O)O 391, O-H in O 496
Formed: C-O in CCO 393, O-H in O=P(O)(O)O 480
ΔH = 887 - 873 = 14 kJ/mol